**Reaction energies, computed (isolated molecules, 298.15 K, ±4 kJ/mol)**

reaction: type, heat of reaction (kJ/mol), ΔG (kJ/mol)
- CCC([Si](C)(CBr)c1ccccc1)S(N)(=O)=O = C=CC([Si](C)(CBr)c1ccccc1)S(N)(=O)=O + [H][H] (hydrogen): reverse of the hydrogenation of the C=C bond, 118.6, 82.0
- C=CC(c1cnsn1)(C(N)[N+](=O)[O-])C(N)(Br)NC(C)=O + 2 O (water) = C=CC(c1cnsn1)(C(N)[N+](=O)[O-])C(Br)(NC(C)=O)[N+](=O)[O-] + 3 [H][H] (hydrogen): reverse of the reduction of the nitro group with hydrogen, 492.2, 482.1